Computed enthalpies of isomers (gas phase, 298.15 K, machine-learned potential, ±1.1 kJ/mol):

C13H13F2N:

| isomer | ΔH relative to the lowest isomer listed (kJ/mol) |
| --- | --- |
| Nc1ccc([C@@H]2C=C[C@H](C(F)F)C=C2)cc1 | 0.3 |
| Nc1ccc([C@@H]2C=C[C@@H](C(F)F)C=C2)cc1 | 0.0 |

C11H16F4O3:

| isomer | ΔH relative to the lowest isomer listed (kJ/mol) |
| --- | --- |
| CC(=O)[C@H]1CC[C@@](F)(OC(F)(F)F)[C@H](CCO)C1 | 12.3 |
| CC(=O)[C@H]1CC[C@@](F)(OC(F)(F)F)[C@@H](CCO)C1 | 3.7 |
| CC(=O)[C@H]1CC[C@](F)(OC(F)(F)F)[C@@H](CCO)C1 | 3.5 |
| CC(=O)[C@H]1CC[C@](F)(OC(F)(F)F)[C@H](CCO)C1 | 0.0 |

C7H8BNO4:

| isomer | ΔH relative to the lowest isomer listed (kJ/mol) |
| --- | --- |
| C#CC[C@H]1C(=O)NC(=O)[C@H]1B(O)O | 1.4 |
| C#CC[C@H]1C(=O)NC(=O)[C@@H]1B(O)O | 0.0 |